Interaction energies of C1CC1N1CC1 and N-methylacetamide, CNC(C)=O, N···C (computed, gas phase, molecules kept rigid in the shapes that they have in contact, zero with the same shapes far apart, ±0.1 kcal/mol)

distance (Å): energy (kcal/mol)
2.62: -2.9
2.82: -5.6
3.02: -6.2
3.22: -5.9
3.42: -5.2
3.72: -4.0
4.02: -3.0
4.52: -1.8
5.02: -1.1
6.02: -0.5
7.02: -0.3
9.02: -0.1